Bond strengths, computed (gas phase, 298.15 K, some bonds left out, ±0.5 kcal/mol)

Cc1nncn1C(F)F

| bond | radicals formed | bond dissociation enthalpy (kcal/mol) |
| --- | --- | --- |
| C-F | Cc1nncn1[CH]F + fluorine atom, [F] | 118.9 |
| C-H | Cc1nn[c]n1C(F)F + hydrogen atom, [H] | 117.9 |
| C-C | methyl radical, [CH3] + FC(F)n1[c]nnc1 | 113.4 |
| C-H | Cc1nncn1[C](F)F + hydrogen atom, [H] | 102.5 |
| C-H | [CH2]c1nncn1C(F)F + hydrogen atom, [H] | 92.6 |

C=C(C)C1CCC1SC

| bond | radicals formed | bond dissociation enthalpy (kcal/mol) |
| --- | --- | --- |
| C-H | [CH]=C(C)C1CCC1SC + hydrogen atom, [H] | 111.9 |
| C-H | C=C(C)C1[CH]CC1SC + hydrogen atom, [H] | 100.6 |
| C-H | C=C(C)C1C[CH]C1SC + hydrogen atom, [H] | 100.1 |
| C-C | C=[C]C + CSC1[CH]CC1 | 99.6 |
| C-C | C=[C]C1CCC1SC + methyl radical, [CH3] | 99.4 |
| C-H | [CH2]SC1CCC1C(=C)C + hydrogen atom, [H] | 93.3 |
| C-H | C=C(C)C1CC[C]1SC + hydrogen atom, [H] | 93.1 |
| C-H | [CH2]C(=C)C1CCC1SC + hydrogen atom, [H] | 88.7 |
| C-H | C=C(C)[C]1CCC1SC + hydrogen atom, [H] | 84.9 |
| C-S | C=C(C)C1[CH]CC1 + C[S] | 75.9 |
| C-S | C=C(C)C1CCC1[S] + methyl radical, [CH3] | 73.2 |

N#Cc1cccc(C(=O)CC2CC2)c1

| bond | radicals formed | bond dissociation enthalpy (kcal/mol) |
| --- | --- | --- |
| C-C | [C]#N + O=C(CC1CC1)c1c[c]ccc1 | 133.0 |
| C-H | N#Cc1[c]ccc(C(=O)CC2CC2)c1 + hydrogen atom, [H] | 114.7 |
| C-H | N#Cc1[c]c(C(=O)CC2CC2)ccc1 + hydrogen atom, [H] | 113.4 |
| C-H | N#Cc1c[c]cc(C(=O)CC2CC2)c1 + hydrogen atom, [H] | 113.4 |
| C-H | N#Cc1cc[c]c(C(=O)CC2CC2)c1 + hydrogen atom, [H] | 112.4 |
| C-H | N#Cc1cccc(C(=O)CC2[CH]C2)c1 + hydrogen atom, [H] | 108.8 |
| C-H | N#Cc1cccc(C(=O)C[C]2CC2)c1 + hydrogen atom, [H] | 106.7 |
| C-C | N#Cc1c[c]ccc1 + O=[C]CC1CC1 | 97.7 |
| C-C | [CH2]C(=O)c1cccc(C#N)c1 + [CH]1CC1 | 92.8 |
| C-H | N#Cc1cccc(C(=O)[CH]C2CC2)c1 + hydrogen atom, [H] | 87.7 |
| C-C | N#Cc1cccc([C]=O)c1 + [CH2]C1CC1 | 82.2 |

CC1CCC=C1CO

| bond | radicals formed | bond dissociation enthalpy (kcal/mol) |
| --- | --- | --- |
| C-H | CC1CC[C]=C1CO + hydrogen atom, [H] | 113.6 |
| O-H | CC1CCC=C1C[O] + hydrogen atom, [H] | 105.6 |
| C-C | CC1[C]=CCC1 + [CH2]O | 101.8 |
| C-H | [CH2]C1CCC=C1CO + hydrogen atom, [H] | 101.7 |
| C-H | CC1[CH]CC=C1CO + hydrogen atom, [H] | 97.7 |
| C-H | CC1C[CH]C=C1CO + hydrogen atom, [H] | 84.5 |
| C-H | C[C]1CCC=C1CO + hydrogen atom, [H] | 83.4 |
| C-H | CC1CCC=C1[CH]O + hydrogen atom, [H] | 80.9 |
| C-O | [CH2]C1=CCCC1C + hydroxyl radical, [OH] | 79.5 |
| C-C | methyl radical, [CH3] + OCC1=CCC[CH]1 | 75.5 |

CC(=O)OC1CC(C(N)=O)CO1

| bond | radicals formed | bond dissociation enthalpy (kcal/mol) |
| --- | --- | --- |
| N-H | CC(=O)OC1CC(C([NH])=O)CO1 + hydrogen atom, [H] | 112.7 |
| C-N | CC(=O)OC1CC([C]=O)CO1 + amino radical, [NH2] | 99.0 |
| C-H | CC(=O)OC1[CH]C(C(N)=O)CO1 + hydrogen atom, [H] | 98.9 |
| C-H | [CH2]C(=O)OC1CC(C(N)=O)CO1 + hydrogen atom, [H] | 98.5 |
| C-H | CC(=O)O[C]1CC(C(N)=O)CO1 + hydrogen atom, [H] | 97.2 |
| C-O | acetyl radical, C[C]=O + NC(=O)C1COC([O])C1 | 96.9 |
| C-H | CC(=O)OC1CC(C(N)=O)[CH]O1 + hydrogen atom, [H] | 93.8 |
| C-C | methyl radical, [CH3] + NC(=O)C1COC(O[C]=O)C1 | 93.2 |
| C-H | CC(=O)OC1C[C](C(N)=O)CO1 + hydrogen atom, [H] | 91.8 |
| C-O | CC([O])=O + NC(=O)C1C[CH]OC1 | 89.5 |
| C-C | CC(=O)OC1C[CH]CO1 + N[C]=O | 85.0 |

O=C(OC1CCCCC1)c1ccccc1CCCc1c[nH]nn1

| bond | radicals formed | bond dissociation enthalpy (kcal/mol) |
| --- | --- | --- |
| C-H | O=C(OC1CCCCC1)c1ccccc1CCCc1[c][nH]nn1 + hydrogen atom, [H] | 118.9 |
| C-H | O=C(OC1CCCCC1)c1c[c]ccc1CCCc1c[nH]nn1 + hydrogen atom, [H] | 112.9 |
| C-H | O=C(OC1CCCCC1)c1cc[c]cc1CCCc1c[nH]nn1 + hydrogen atom, [H] | 111.8 |
| C-H | O=C(OC1CCCCC1)c1[c]cccc1CCCc1c[nH]nn1 + hydrogen atom, [H] | 111.6 |
| C-C | [CH2]CCc1ccccc1C(=O)OC1CCCCC1 + [c]1c[nH]nn1 | 111.6 |
| C-H | O=C(OC1CCCCC1)c1ccc[c]c1CCCc1c[nH]nn1 + hydrogen atom, [H] | 109.9 |
| C-C | O=[C]OC1CCCCC1 + [c]1ccccc1CCCc1c[nH]nn1 | 104.1 |
| N-H | O=C(OC1CCCCC1)c1ccccc1CCCC1=C[N]N=N1 + hydrogen atom, [H] | 103.4 |
| C-C | O=C(OC1CCCCC1)c1[c]cccc1 + [CH2]CCc1c[nH]nn1 | 102.5 |
| C-H | O=C(O[C]1CCCCC1)c1ccccc1CCCc1c[nH]nn1 + hydrogen atom, [H] | 99.7 |
| C-H | O=C(OC1[CH]CCCC1)c1ccccc1CCCc1c[nH]nn1 + hydrogen atom, [H] | 99.6 |
| C-H | O=C(OC1CC[CH]CC1)c1ccccc1CCCc1c[nH]nn1 + hydrogen atom, [H] | 99.4 |
| C-O | O=[C]c1ccccc1CCCc1c[nH]nn1 + [O]C1CCCCC1 | 98.1 |
| C-H | O=C(OC1C[CH]CCC1)c1ccccc1CCCc1c[nH]nn1 + hydrogen atom, [H] | 97.7 |
| C-H | O=C(OC1CCCCC1)c1ccccc1C[CH]Cc1c[nH]nn1 + hydrogen atom, [H] | 96.9 |
| C-H | O=C(OC1CCCCC1)c1ccccc1CC[CH]c1c[nH]nn1 + hydrogen atom, [H] | 90.4 |
| C-O | [O]C(=O)c1ccccc1CCCc1c[nH]nn1 + [CH]1CCCCC1 | 88.7 |
| C-C | [CH2]Cc1ccccc1C(=O)OC1CCCCC1 + [CH2]c1c[nH]nn1 | 81.1 |
| C-C | [CH2]c1ccccc1C(=O)OC1CCCCC1 + [CH2]Cc1c[nH]nn1 | 79.0 |

O=C(O)COC(=O)Cc1ccccc1

| bond | radicals formed | bond dissociation enthalpy (kcal/mol) |
| --- | --- | --- |
| C-H | O=C(O)COC(=O)Cc1cc[c]cc1 + hydrogen atom, [H] | 112.8 |
| C-H | O=C(O)COC(=O)Cc1c[c]ccc1 + hydrogen atom, [H] | 112.7 |
| C-H | O=C(O)COC(=O)Cc1[c]cccc1 + hydrogen atom, [H] | 112.7 |
| O-H | [O]C(=O)COC(=O)Cc1ccccc1 + hydrogen atom, [H] | 111.2 |
| C-O | O=[C]COC(=O)Cc1ccccc1 + hydroxyl radical, [OH] | 109.1 |
| C-O | [O]CC(=O)O + O=[C]Cc1ccccc1 | 100.8 |
| C-C | [CH2]C(=O)OCC(=O)O + phenyl radical, [c]1ccccc1 | 98.3 |
| C-H | O=C(O)[CH]OC(=O)Cc1ccccc1 + hydrogen atom, [H] | 92.5 |
| C-C | O=[C]O + [CH2]OC(=O)Cc1ccccc1 | 89.8 |
| C-H | O=C(O)COC(=O)[CH]c1ccccc1 + hydrogen atom, [H] | 84.1 |
| C-O | [CH2]C(=O)O + [O]C(=O)Cc1ccccc1 | 82.6 |
| C-C | O=[C]OCC(=O)O + benzyl radical, [CH2]c1ccccc1 | 82.3 |

C[Si](C)(C)C[N+](=O)[O-]

| bond | radicals formed | bond dissociation enthalpy (kcal/mol) |
| --- | --- | --- |
| C-H | [CH2][Si](C)(C)C[N+](=O)[O-] + hydrogen atom, [H] | 101.8 |
| C-H | C[Si](C)(C)[CH][N+](=O)[O-] + hydrogen atom, [H] | 97.3 |
| C-Si | methyl radical, [CH3] + C[Si](C)C[N+](=O)[O-] | 93.0 |
| C-Si | C[Si](C)C + [CH2][N+](=O)[O-] | 92.9 |
| C-N | [CH2][Si](C)(C)C + O=[N+][O-] | 60.7 |